# Bond strengths (computed, isolated molecules, 298.15 K, from a machine-learned potential, ±0.6 kcal/mol)

## COC(=O)C1CC1C=CCN

bond: radicals formed, bond dissociation enthalpy (kcal/mol)
- C-O: [CH3] + NCC=CC1CC1C([O])=O, 87.7
- C-O: C[O] + NCC=CC1CC1[C]=O, 100.6
- C-C: CO[C]=O + NCC=CC1[CH]C1, 104.8
- C-C: COC(=O)C1[CH]C1 + [CH]=CCN, 111.3
- C-C: [CH]=CC1CC1C(=O)OC + [CH2]N, 93.9
- C-N: [CH2]C=CC1CC1C(=O)OC + [NH2], 70.1
- C-H: [CH2]OC(=O)C1CC1C=CCN + [H], 99.2
- C-H: COC(=O)[C]1CC1C=CCN + [H], 107.8
- C-H: COC(=O)C1[CH]C1C=CCN + [H], 108.9
- C-H: COC(=O)C1C[C]1C=CCN + [H], 96.8
- C-H: COC(=O)C1CC1[C]=CCN + [H], 107.7
- C-H: COC(=O)C1CC1C=[C]CN + [H], 108.5
- C-H: COC(=O)C1CC1C=C[CH]N + [H], 76.7
- N-H: COC(=O)C1CC1C=CC[NH] + [H], 101.0

## FC(F)(F)Oc1cccc(-c2ccccc2)c1

- C-F: [F] + F[C](F)Oc1cccc(-c2ccccc2)c1, 127.3
- C-O: F[C](F)F + [O]c1cccc(-c2ccccc2)c1, 82.2
- C-O: [O]C(F)(F)F + [c]1cccc(-c2ccccc2)c1, 110.7
- C-C: FC(F)(F)Oc1c[c]ccc1 + [c]1ccccc1, 118.9
- C-H: FC(F)(F)Oc1[c]ccc(-c2ccccc2)c1 + [H], 114.8
- C-H: FC(F)(F)Oc1c[c]cc(-c2ccccc2)c1 + [H], 113.2
- C-H: FC(F)(F)Oc1cc[c]c(-c2ccccc2)c1 + [H], 113.3
- C-H: FC(F)(F)Oc1cccc(-c2[c]cccc2)c1 + [H], 112.6
- C-H: FC(F)(F)Oc1cccc(-c2c[c]ccc2)c1 + [H], 112.8
- C-H: FC(F)(F)Oc1cccc(-c2cc[c]cc2)c1 + [H], 113.1
- C-H: FC(F)(F)Oc1[c]c(-c2ccccc2)ccc1 + [H], 114.2